**Computed bonds broken and formed (gas phase, 298.15 K, bond dissociation enthalpies in kJ/mol, ±2 kJ/mol)**

CCCC(N)=O + S -> CC(S)CC(N)=O + [H][H]; broken C-H in CCCC(N)=O 413.4, S-H in S 380.5; formed C-S in CC(S)CC(N)=O 313.0, H-H in [H][H] 435.4; ΔH 793.9 - 748.4 = 45.5 kJ/mol

CC(=O)NCSCC=O + CCl -> CC=O + CC(=O)NCSCCl; broken C-C in CC(=O)NCSCC=O 321.9, C-Cl in CCl 349.7; formed C-C in CC=O 353.0, C-Cl in CC(=O)NCSCCl 320.8; ΔH 671.6 - 673.8 = -2.2 kJ/mol